Computed positions (nm) and forces (kJ/mol/nm, ±9), one bond to hydrogen stretched or pressed. Atoms in the order of the SMILES, hydrogens last

molecule	bond	relaxed length (nm)	length (nm)	force on H, away from its neighbour (kJ/mol/nm)	energy above the relaxed shape (kJ/mol)
CSCOC(=O)/C=C\NC(C)=O	C3–H17	0.1088	0.1000	3644	14.7
C=C(CO/C=C/OC)SC	C10–H20	0.1085	0.0999	3650	14.6
N#CCC1=CCC[C@@H]1[C@H]1CO1	C7–H18	0.1088	0.1001	3603	14.4
N#Cc1ccc([C@@H]2NC(=O)[C@H]2CO)cc1	C12–H22	0.1093	0.1311	-3690	50.0
N=C(C[C@@H]1CO1)OCc1ccc(N)cc1	C3–H17	0.1088	0.0958	6250	36.2
CC(=O)/N=C\C=C\N(C)C	C7–H16	0.1084	0.0998	3704	14.8

# CSCOC(=O)/C=C\NC(C)=O

{"atoms": ["C", "S", "C", "O", "C", "O", "C", "C", "N", "C", "C", "O", "H", "H", "H", "H", "H", "H", "H", "H", "H", "H", "H"],
 "positions": [[-0.2442, -0.3878, 0.1398], [-0.3507, -0.2757, 0.0473], [-0.2256, -0.1769, -0.0312], [-0.1591, -0.0958, 0.0671], [-0.0646, -0.014, 0.0176], [-0.038, -0.0092, -0.1013], [-0.0013, 0.0652, 0.1221], [0.0958, 0.1544, 0.0946], [0.1448, 0.1795, -0.0307], [0.2443, 0.2729, -0.0531], [0.2889, 0.2838, -0.1962], [0.2923, 0.3384, 0.0368], [-0.3095, -0.4568, 0.1925], [-0.1845, -0.3328, 0.2118], [-0.1801, -0.4439, 0.0722], [-0.2744, -0.1132, -0.1045], [-0.1579, -0.2342, -0.0774], [-0.0345, 0.0516, 0.2237], [0.1422, 0.2136, 0.1722], [0.1042, 0.1263, -0.1066], [0.2139, 0.2475, -0.2661], [0.3796, 0.2247, -0.2087], [0.3128, 0.3875, -0.2177]],
 "forces": [[3.0, 9.0, -19.0], [-61.0, 4.0, 24.0], [-2369.0, 2012.0, 1530.0], [21.0, 76.0, 85.0], [-17.0, -17.0, 42.0], [0.0, -5.0, -33.0], [-14.0, -14.0, -4.0], [12.0, 20.0, 22.0], [10.0, 0.0, -29.0], [-27.0, -4.0, 20.0], [8.0, 8.0, -25.0], [14.0, 8.0, 1.0], [2.0, -4.0, 0.0], [3.0, 1.0, 4.0], [9.0, -9.0, 9.0], [-57.0, 36.0, 23.0], [2464.0, -2109.0, -1661.0], [-1.0, 2.0, 0.0], [-3.0, -8.0, -4.0], [3.0, 3.0, 5.0], [-1.0, 1.0, 2.0], [-4.0, 3.0, 0.0], [2.0, -15.0, 7.0]]}

# C=C(CO/C=C/OC)SC

{"atoms": ["C", "C", "C", "O", "C", "C", "O", "C", "S", "C", "H", "H", "H", "H", "H", "H", "H", "H", "H", "H", "H", "H"],
 "positions": [[0.1362, 0.2291, 0.0103], [0.1279, 0.1121, -0.054], [0.1573, -0.0179, 0.0162], [0.0543, -0.1146, 0.0034], [-0.065, -0.0744, 0.0596], [-0.1273, -0.1578, 0.1433], [-0.2486, -0.1395, 0.201], [-0.3115, -0.0165, 0.1711], [0.0729, 0.1081, -0.2209], [0.157, -0.0374, -0.2859], [0.1573, 0.2315, 0.1163], [0.1214, 0.3231, -0.0411], [0.2458, -0.0648, -0.0266], [0.1769, 0.0031, 0.1218], [-0.1031, 0.0216, 0.0276], [-0.0831, -0.2526, 0.17], [-0.4055, -0.016, 0.2251], [-0.2497, 0.0675, 0.2037], [-0.3303, -0.0076, 0.0639], [0.1288, -0.1196, -0.2366], [0.265, -0.0252, -0.2825], [0.1258, -0.0452, -0.3898]],
 "forces": [[-4.0, 22.0, -5.0], [7.0, -28.0, -7.0], [8.0, 26.0, 14.0], [-14.0, -8.0, -10.0], [9.0, -19.0, 5.0], [6.0, 17.0, -3.0], [7.0, -7.0, -8.0], [8.0, -7.0, -11.0], [-23.0, 56.0, -5.0], [1033.0, 2840.0, -1761.0], [3.0, 3.0, 2.0], [1.0, -16.0, 11.0], [5.0, -8.0, -7.0], [-2.0, -3.0, -8.0], [-5.0, 2.0, -1.0], [-6.0, 10.0, 1.0], [-9.0, -1.0, 1.0], [2.0, 6.0, 4.0], [0.0, 0.0, 5.0], [-1054.0, -2981.0, 1823.0], [2.0, 47.0, -37.0], [28.0, 49.0, -5.0]]}

# N#CCC1=CCC[C@@H]1[C@H]1CO1

{"atoms": ["N", "C", "C", "C", "C", "C", "C", "C", "C", "C", "O", "H", "H", "H", "H", "H", "H", "H", "H", "H", "H", "H"],
 "positions": [[-0.1746, 0.3662, -0.1534], [-0.1065, 0.273, -0.1478], [-0.0221, 0.1541, -0.1384], [-0.0606, 0.0652, -0.0237], [-0.1595, 0.083, 0.0639], [-0.171, -0.0327, 0.1594], [-0.039, -0.1087, 0.1378], [0.0112, -0.066, -0.0014], [0.1607, -0.0538, -0.0076], [0.2446, -0.1596, -0.0633], [0.2175, -0.0409, -0.1385], [0.082, 0.1854, -0.1296], [-0.0286, 0.0988, -0.2323], [-0.227, 0.1674, 0.0637], [-0.1841, -0.001, 0.2628], [-0.2577, -0.0942, 0.1338], [0.0337, -0.076, 0.2125], [-0.0484, -0.208, 0.1463], [-0.0191, -0.1374, -0.0788], [0.2051, 0.0128, 0.0659], [0.1971, -0.2491, -0.1015], [0.3471, -0.1701, -0.0304]],
 "forces": [[-5.0, 6.0, 3.0], [13.0, -13.0, 0.0], [-30.0, 0.0, -32.0], [-17.0, 1.0, 8.0], [-1.0, -19.0, -2.0], [40.0, 87.0, -7.0], [362.0, 3385.0, -254.0], [15.0, 75.0, 28.0], [3.0, -18.0, -21.0], [-8.0, -19.0, 5.0], [-3.0, 13.0, -4.0], [17.0, 6.0, 2.0], [2.0, 10.0, 11.0], [0.0, 6.0, 1.0], [-7.0, 2.0, -1.0], [-15.0, -19.0, -9.0], [-6.0, 67.0, -18.0], [-368.0, -3573.0, 286.0], [-4.0, -14.0, -6.0], [1.0, 11.0, 8.0], [8.0, 8.0, 6.0], [4.0, -1.0, -2.0]]}

# N#Cc1ccc([C@@H]2NC(=O)[C@H]2CO)cc1

{"atoms": ["N", "C", "C", "C", "C", "C", "C", "N", "C", "O", "C", "C", "O", "C", "C", "H", "H", "H", "H", "H", "H", "H", "H", "H", "H"],
 "positions": [[0.0993, -0.511, -0.2786], [0.0815, -0.4062, -0.2325], [0.0595, -0.2764, -0.1755], [0.1638, -0.2101, -0.1109], [0.142, -0.0847, -0.0556], [0.0167, -0.0242, -0.0646], [-0.0104, 0.1084, -0.0005], [0.106, 0.1956, 0.0204], [0.0821, 0.2151, 0.154], [0.1267, 0.292, 0.235], [-0.03, 0.1103, 0.1543], [-0.1618, 0.1623, 0.2073], [-0.1953, 0.2879, 0.1507], [-0.0867, -0.091, -0.1302], [-0.0663, -0.2167, -0.1852], [0.261, -0.2569, -0.1043], [0.2227, -0.0328, -0.0058], [-0.0926, 0.16, -0.0503], [0.1523, 0.2573, -0.0445], [-0.0015, 0.0165, 0.2018], [-0.2426, 0.0942, 0.1811], [-0.1557, 0.1696, 0.3381], [-0.1392, 0.3544, 0.1915], [-0.1838, -0.0441, -0.1386], [-0.1464, -0.2684, -0.2359]],
 "forces": [[-8.0, 34.0, 16.0], [14.0, -37.0, -22.0], [-40.0, -11.0, -10.0], [20.0, 25.0, 26.0], [-6.0, -13.0, -8.0], [9.0, -18.0, -3.0], [-2.0, 51.0, -23.0], [-27.0, -19.0, -5.0], [56.0, 62.0, 66.0], [-26.0, -43.0, -57.0], [-19.0, 39.0, 258.0], [145.0, 408.0, 3044.0], [33.0, -274.0, 217.0], [13.0, -29.0, -4.0], [11.0, 22.0, 8.0], [-6.0, 2.0, -2.0], [5.0, 3.0, 3.0], [-9.0, -5.0, -14.0], [0.0, -4.0, -4.0], [-10.0, 13.0, -3.0], [-13.0, 29.0, 190.0], [-163.0, -267.0, -3677.0], [41.0, 20.0, 1.0], [-19.0, 10.0, -2.0], [3.0, 0.0, 0.0]]}

# N=C(C[C@@H]1CO1)OCc1ccc(N)cc1

{"atoms": ["N", "C", "C", "C", "C", "O", "O", "C", "C", "C", "C", "C", "N", "C", "C", "H", "H", "H", "H", "H", "H", "H", "H", "H", "H", "H", "H", "H", "H"],
 "positions": [[0.2208, 0.0939, -0.1068], [0.1858, -0.0216, -0.1458], [0.2562, -0.1518, -0.12], [0.23, -0.2039, 0.0193], [0.1272, -0.1494, 0.1076], [0.2658, -0.1175, 0.1269], [0.0712, -0.0424, -0.2138], [-0.0195, 0.0696, -0.2214], [-0.0976, 0.083, -0.0943], [-0.1978, -0.009, -0.0636], [-0.2666, -0.0028, 0.0567], [-0.2367, 0.097, 0.1498], [-0.3094, 0.1073, 0.2685], [-0.1374, 0.1901, 0.1191], [-0.0686, 0.1826, -0.0013], [0.308, 0.0872, -0.0554], [0.2266, -0.2167, -0.1839], [0.3637, -0.1384, -0.1322], [0.2603, -0.3069, 0.0349], [0.0657, -0.0668, 0.074], [0.0845, -0.2129, 0.1843], [0.0366, 0.16, -0.2434], [-0.0843, 0.0447, -0.3051], [-0.2216, -0.0874, -0.1344], [-0.3445, -0.0747, 0.0786], [-0.2605, 0.1537, 0.3432], [-0.3507, 0.021, 0.2996], [-0.1137, 0.2682, 0.1902], [0.0106, 0.253, -0.0227]],
 "forces": [[-8.0, -2.0, -12.0], [72.0, 108.0, 100.0], [1839.0, 4064.0, 3929.0], [47.0, 66.0, 86.0], [-13.0, 7.0, 11.0], [-15.0, -13.0, 0.0], [20.0, -40.0, 1.0], [-3.0, -8.0, -13.0], [14.0, 37.0, 24.0], [-17.0, -29.0, -3.0], [2.0, -11.0, -26.0], [-1.0, 7.0, 18.0], [0.0, 14.0, 22.0], [24.0, 13.0, -26.0], [4.0, -1.0, 5.0], [-21.0, -1.0, -7.0], [-1943.0, -4240.0, -4160.0], [17.0, 59.0, 67.0], [-3.0, -2.0, -10.0], [9.0, -8.0, 3.0], [4.0, 1.0, -6.0], [-3.0, -5.0, 3.0], [-1.0, 6.0, -1.0], [-2.0, 8.0, 10.0], [1.0, 0.0, -1.0], [-12.0, -5.0, -17.0], [2.0, -5.0, 1.0], [-2.0, -8.0, -4.0], [-12.0, -11.0, 9.0]]}

# CC(=O)/N=C\C=C\N(C)C

{"atoms": ["C", "C", "O", "N", "C", "C", "C", "N", "C", "C", "H", "H", "H", "H", "H", "H", "H", "H", "H", "H", "H", "H"],
 "positions": [[-0.0236, 0.4062, 0.0158], [0.0651, 0.2912, 0.0549], [0.0802, 0.2551, 0.1698], [0.1353, 0.2363, -0.0532], [0.1227, 0.1117, -0.0815], [0.0374, 0.0146, -0.0182], [0.0349, -0.112, -0.067], [-0.0429, -0.2142, -0.0235], [-0.0033, -0.3502, -0.0533], [-0.1226, -0.1951, 0.0956], [-0.0763, 0.4434, 0.1032], [-0.0945, 0.374, -0.0604], [0.0371, 0.4851, -0.028], [0.1833, 0.0753, -0.1644], [-0.02, 0.0438, 0.0683], [0.0937, -0.1353, -0.1442], [0.0494, -0.3527, -0.1484], [0.0624, -0.3913, 0.0239], [-0.0915, -0.4134, -0.061], [-0.1884, -0.2807, 0.1083], [-0.0602, -0.1843, 0.1849], [-0.1836, -0.1055, 0.0853]],
 "forces": [[-29.0, -10.0, 20.0], [16.0, -16.0, 18.0], [-5.0, 13.0, -28.0], [-10.0, 28.0, 12.0], [14.0, -46.0, -22.0], [-62.0, 15.0, 81.0], [-2092.0, 824.0, 2722.0], [-63.0, 27.0, 71.0], [29.0, 15.0, 23.0], [-10.0, 4.0, -8.0], [10.0, -3.0, -16.0], [6.0, 1.0, 6.0], [10.0, 17.0, -9.0], [0.0, 3.0, 8.0], [1.0, 14.0, 3.0], [2185.0, -866.0, -2863.0], [5.0, 6.0, -14.0], [-5.0, -2.0, -9.0], [-13.0, -8.0, -4.0], [4.0, -2.0, 3.0], [1.0, -6.0, 7.0], [3.0, -10.0, -3.0]]}